## Reaction enthalpies from bond strengths (calculated, isolated molecules, 298.15 K, bond dissociation enthalpies in kJ/mol, machine-learned potential, ±2 kJ/mol)

Cc1ccc2c(CO)c[nH]c2c1 + O -> OCc1c[nH]c2cc(O)ccc12 + C
Broken: C-C in Cc1ccc2c(CO)c[nH]c2c1 431.6, O-H in O 496.4
Formed: C-O in OCc1c[nH]c2cc(O)ccc12 464.5, C-H in C 438.0
ΔH = 928.0 - 902.5 = 25.5 kJ/mol